**Proton affinities of CC(=O)OC(O)C(C)=O (computed, gas phase, 298.15 K, ±0.5 kcal/mol)**

| ion formed | atom | proton affinity (kcal/mol) |
| --- | --- | --- |
| CC(=O)C(O)OC(C)=[OH+] | O | 200.7 |
| CC(=O)[OH+]C(O)C(C)=O | O | 180.9 |